# Calculated conformers of CC(=O)O[C@@H]1CCN(Br)C1 (gas phase, atoms numbered as in the SMILES, hydrogens last, ±0.004 eV)

conformer,shape,relative energy (eV)
1,C1-C2-O4-C5 179°; C2-O4-C5-C6 -168°,0.000
2,C1-C2-O4-C5 -180°; C2-O4-C5-C6 -175°,0.001
3,C1-C2-O4-C5 -180°; C2-O4-C5-C6 -76°,0.011
4,C1-C2-O4-C5 180°; C2-O4-C5-C6 -174°,0.017
5,C1-C2-O4-C5 -180°; C2-O4-C5-C6 55°,0.087